# Geometry and vibrations, calculated (gas phase, Å, at the energy minimum)

## C(=C/[C@@H]1CCc2ncccc21)/c1ccn[nH]1, C13H13N3

29
C(=C/[C@@H]1CCc2ncccc21)/c1ccn[nH]1 C13H13N3
C 0.6561 -0.6435 0.4654
H -0.2500 1.9516 -0.5804
C -0.7376 0.5278 2.2235
C -3.9277 -0.1322 0.5496
H -3.1769 0.4332 3.4540
H -1.9715 -0.0696 -0.5199
C 0.4429 0.1536 1.7102
C 2.3415 -1.7619 -0.9205
H -4.6713 -0.3363 -0.2008
C -2.0544 0.2607 1.6652
C 1.8737 -1.5924 0.5331
H -0.7328 1.0884 3.1515
H 3.4085 -1.9489 -1.0173
H 1.6349 -2.5332 1.0247
C 1.9096 1.1960 -3.0878
N -4.3032 0.0464 1.8125
C -2.5358 -0.0102 0.3929
H 0.6224 2.8740 -2.7493
H 2.6613 -1.1018 1.1090
H 1.8155 -2.5842 -1.4120
H 2.2973 1.5833 -4.0210
C 0.9789 0.1881 -0.7562
N -3.1552 0.2910 2.4610
N 2.4033 0.0124 -2.6963
C 0.9649 1.9219 -2.3712
H 1.3402 0.4609 2.2364
C 0.4796 1.4102 -1.1692
C 1.9319 -0.4573 -1.5468
H -0.2462 -1.2279 0.2597

Harmonic vibrations (cm^-1): 27, 49, 78, 104, 147, 167, 222, 231, 279, 362, 407, 435, 497, 514, 527, 537, 581, 615, 623, 674, 691, 723, 744, 779, 786, 806, 818, 868, 896, 898, 934, 964, 970, 986, 990, 999, 1028, 1058, 1065, 1071, 1090, 1118, 1141, 1160, 1175, 1221, 1231, 1243, 1251, 1279, 1288, 1292, 1302, 1317, 1346, 1357, 1368, 1431, 1454, 1459, 1484, 1493, 1498, 1503, 1598, 1621, 1638, 1696, 3025, 3039, 3046, 3112, 3119, 3143, 3163, 3174, 3179, 3207, 3256, 3274, 3674
Zero-point energy: 149.5 kcal/mol
Entropy at 298.15 K (vibrations below 60 cm^-1 counted as 60): 468.9 J/(mol K)
Rotational constants (GHz): 1.083, 0.312, 0.274

## C(=C\[C@@H]1CCc2ncccc21)/c1ccn[nH]1, C13H13N3

29
C(=C\[C@@H]1CCc2ncccc21)/c1ccn[nH]1 C13H13N3
C 0.6559 -0.2110 0.8562
H -4.4434 -1.9136 0.7490
H -2.8012 1.4244 -1.1583
C 2.7427 0.7182 1.7604
C 1.2142 0.7908 1.8965
H 3.1618 -0.0610 2.4017
H 0.6124 -1.2117 1.2995
C 2.9210 0.3333 0.3173
H -0.7860 1.1236 -0.1146
C -0.7020 0.1443 0.3502
C -4.3031 -1.0124 0.1796
H -1.6691 -1.6164 0.9333
C 1.7355 -0.1908 -0.2007
C -3.1098 -0.3444 -0.0259
H 0.8526 0.5794 2.9004
H -6.3276 -0.4266 -0.5893
N -4.7311 0.8075 -1.0979
N -3.4243 0.7299 -0.7918
H 2.9283 -0.7806 -3.2906
H 4.9302 0.1668 -2.2036
H 3.2470 1.6508 2.0029
C 2.8825 -0.4784 -2.2546
C -1.7733 -0.6520 0.4500
C 1.7070 -0.6104 -1.5185
C 4.0114 0.0553 -1.6425
H 0.8766 1.7927 1.6232
H 0.8084 -1.0188 -1.9626
C -5.2694 -0.2517 -0.5031
N 4.0528 0.4629 -0.3663

Harmonic vibrations (cm^-1): 25, 36, 55, 95, 124, 157, 206, 240, 277, 325, 355, 420, 466, 489, 518, 525, 565, 620, 625, 668, 690, 738, 748, 780, 796, 808, 848, 872, 891, 894, 934, 959, 968, 983, 989, 997, 1040, 1055, 1059, 1063, 1106, 1129, 1137, 1166, 1174, 1217, 1240, 1244, 1254, 1274, 1291, 1305, 1315, 1323, 1333, 1345, 1353, 1388, 1455, 1461, 1485, 1497, 1499, 1502, 1590, 1622, 1640, 1716, 3013, 3040, 3046, 3113, 3120, 3124, 3164, 3175, 3180, 3207, 3255, 3271, 3684
Zero-point energy: 149.2 kcal/mol
Entropy at 298.15 K (vibrations below 60 cm^-1 counted as 60): 477.9 J/(mol K)
Rotational constants (GHz): 1.377, 0.229, 0.209

## C(=C/[C@H]1CCCSC1)/[C@@H]1CCc2ncnnc2C1, C14H19N3S

37
C(=C/[C@H]1CCCSC1)/[C@@H]1CCc2ncnnc2C1 C14H19N3S
C 0.4694 3.1546 1.8955
H -1.0633 1.8017 2.3989
H 0.0587 0.4579 0.5125
C -0.3852 0.6997 -1.5615
H -1.8346 -2.8943 -1.9084
H -2.2826 -1.9610 -0.4935
H 1.8259 -2.0432 -1.7339
C -0.9265 2.6390 1.7087
H 2.0955 1.4205 -0.4560
C 2.0029 4.2897 3.0827
C 1.2386 2.0682 -0.2737
H -2.3139 -4.3648 0.0148
H -2.1450 1.6546 0.2312
H 0.1083 -1.4775 -0.0431
H -0.7130 -0.8173 -2.9396
H 0.6301 -2.9590 -2.6507
C -1.3517 -3.8504 -0.0420
S 1.3375 -4.0703 -0.6472
C -0.3076 -4.8119 -0.5874
H 1.1895 2.7630 -1.1179
N 0.7351 3.8843 2.9697
C -1.1902 2.1776 0.2812
C 1.4912 2.8637 0.9753
C -1.5021 -2.6027 -0.9060
C 0.9117 -2.6296 -1.6469
N 3.0018 4.0312 2.2475
C -0.0635 1.2662 -0.2131
H -0.5878 1.4425 -2.3286
C -0.2117 -1.7863 -1.0402
H -0.2128 -5.6924 0.0462
H -1.2629 3.0423 -0.3852
C -0.4522 -0.5886 -1.9096
H -1.6234 3.4150 2.0235
H -0.5814 -5.1485 -1.5897
H -1.0739 -3.5647 0.9748
H 2.2564 4.8929 3.9429
N 2.7326 3.2981 1.1689

Harmonic vibrations (cm^-1): 9, 14, 33, 75, 101, 109, 137, 184, 205, 274, 281, 291, 330, 351, 360, 381, 400, 407, 454, 470, 504, 530, 554, 596, 627, 662, 692, 736, 760, 771, 797, 810, 838, 847, 879, 891, 905, 942, 946, 959, 972, 1007, 1021, 1044, 1061, 1065, 1080, 1082, 1102, 1112, 1120, 1128, 1147, 1167, 1198, 1215, 1224, 1244, 1258, 1264, 1272, 1288, 1300, 1302, 1315, 1323, 1330, 1354, 1360, 1377, 1379, 1383, 1391, 1404, 1448, 1456, 1466, 1470, 1475, 1479, 1484, 1495, 1501, 1572, 1587, 1710, 3009, 3023, 3025, 3025, 3029, 3034, 3036, 3043, 3061, 3072, 3080, 3090, 3099, 3100, 3102, 3108, 3115, 3137, 3204
Zero-point energy: 197.2 kcal/mol
Entropy at 298.15 K (vibrations below 60 cm^-1 counted as 60): 535.0 J/(mol K)
Rotational constants (GHz): 0.789, 0.154, 0.146

## C(=C\[C@H]1CCCSC1)/[C@@H]1CCc2ncnnc2C1, C14H19N3S

37
C(=C\[C@H]1CCCSC1)/[C@@H]1CCc2ncnnc2C1 C14H19N3S
H 2.9767 3.3222 -1.3364
H -0.2586 -0.8516 3.1472
H 0.8054 4.4274 -0.5976
H -0.4805 3.4434 0.1068
H -1.5122 -0.2424 2.0857
H 1.3808 0.5617 1.6755
H -0.0402 -1.5677 -1.0940
N -2.4516 -4.3658 1.5726
S -0.5022 3.2856 -2.2414
H 0.0794 0.6886 -1.0854
N -2.8256 -3.6556 3.8175
C -2.9604 -4.4983 2.8010
C 0.6798 1.0027 -0.2399
H 3.1794 1.5857 -1.1618
C 0.3149 3.4525 -0.6374
C 0.1306 -1.1202 1.0160
H -1.8371 -3.3627 -0.7367
H -0.2724 -3.7347 -0.0539
H 0.9152 -1.8555 1.2363
C -1.1216 -3.0503 0.0230
H -3.5466 -5.3839 3.0022
H -1.5125 -0.9607 -0.3552
C 1.3366 2.3465 -0.3526
C -0.6523 -1.6161 -0.1935
H 1.7942 2.5756 0.6145
N -2.1129 -2.5488 3.6132
C -1.5784 -2.3364 2.4147
H 0.6472 3.1169 -4.2843
C -1.7460 -3.2621 1.3703
H 1.4876 1.2029 -2.9548
H 1.4654 4.2482 -3.2077
C 1.9650 2.1776 -2.8404
H 2.8245 2.1947 -3.5143
C 0.9893 3.2665 -3.2614
C 0.7896 0.2151 0.8308
C 2.4542 2.3629 -1.4068
C -0.8046 -1.0639 2.2283

Harmonic vibrations (cm^-1): 15, 39, 50, 67, 92, 115, 152, 186, 217, 235, 276, 283, 321, 328, 374, 377, 401, 424, 453, 463, 507, 535, 573, 614, 631, 678, 692, 732, 742, 770, 822, 832, 841, 846, 866, 888, 906, 939, 948, 972, 983, 1005, 1010, 1032, 1040, 1051, 1060, 1094, 1101, 1120, 1128, 1145, 1150, 1170, 1192, 1208, 1226, 1249, 1260, 1267, 1278, 1296, 1299, 1300, 1310, 1330, 1334, 1348, 1354, 1377, 1379, 1382, 1388, 1404, 1419, 1455, 1465, 1471, 1475, 1480, 1488, 1496, 1504, 1572, 1587, 1716, 2988, 3014, 3024, 3031, 3032, 3034, 3035, 3037, 3039, 3076, 3084, 3092, 3097, 3100, 3104, 3107, 3117, 3170, 3203
Zero-point energy: 197.3 kcal/mol
Entropy at 298.15 K (vibrations below 60 cm^-1 counted as 60): 535.7 J/(mol K)
Rotational constants (GHz): 1.074, 0.138, 0.136

## C(=C\[C@@H]1CCc2ncnnc2CC1)/c1ccc2cccnc2n1, C18H17N5

40
C(=C\[C@@H]1CCc2ncnnc2CC1)/c1ccc2cccnc2n1 C18H17N5
H 3.4918 0.3584 1.0683
H 4.7487 0.0574 5.2735
C -0.1460 1.6340 2.1178
H 1.8697 -0.2445 1.3001
C 2.5085 0.6318 1.4465
H -0.1092 0.5665 2.3494
C 0.6083 2.3966 3.2044
C -2.9882 -3.1543 -4.3796
H 0.8725 3.3963 2.8481
C 1.8470 1.6998 3.7039
H -2.8789 -3.3184 -6.5126
C -2.9130 -2.7057 -1.9346
H -1.3076 -1.4088 -6.7195
H 0.1488 1.1732 -1.3526
C -2.5276 -2.4231 -3.2635
H -3.6731 -3.9794 -4.2328
C -1.6340 -1.3435 -3.4818
N 2.1056 1.8954 4.9951
H -1.1991 1.9159 2.1411
H -2.6907 -2.1127 0.1059
C -2.4201 -1.9307 -0.9246
H 2.3594 2.7464 1.0921
C -1.0189 -0.0301 -0.1394
C 2.6868 0.8768 2.9198
H 2.2667 1.7757 -0.3566
H 0.1274 2.9106 0.4323
H -3.5906 -3.5263 -1.7369
N -1.1535 -0.5851 -2.4693
C -0.1673 0.9831 -0.3317
C -1.5331 -0.8644 -1.2371
N 3.7260 0.2809 3.4904
C 3.9065 0.5313 4.7893
N 3.1628 1.3135 5.5570
C -1.6605 -1.7045 -5.7386
C 0.4034 1.8888 0.7177
C -2.5554 -2.7944 -5.6256
N -1.2080 -0.9987 -4.7282
H -0.0222 2.5423 4.0797
C 1.9405 1.8250 0.6824
H -1.3833 -0.2751 0.8505

Harmonic vibrations (cm^-1): 18, 23, 42, 59, 85, 105, 142, 154, 172, 189, 254, 279, 295, 308, 313, 352, 394, 406, 416, 445, 483, 492, 506, 519, 541, 557, 576, 594, 608, 619, 642, 705, 711, 766, 779, 788, 799, 808, 823, 845, 862, 880, 900, 945, 949, 965, 970, 971, 984, 987, 993, 1000, 1013, 1043, 1056, 1064, 1087, 1091, 1142, 1143, 1148, 1150, 1172, 1196, 1205, 1218, 1221, 1253, 1262, 1275, 1278, 1313, 1319, 1328, 1336, 1345, 1352, 1371, 1376, 1389, 1400, 1408, 1416, 1455, 1456, 1479, 1483, 1485, 1504, 1508, 1538, 1565, 1580, 1589, 1648, 1651, 1702, 3001, 3028, 3031, 3037, 3045, 3084, 3089, 3104, 3106, 3151, 3161, 3173, 3177, 3179, 3199, 3204, 3211
Zero-point energy: 203.0 kcal/mol
Entropy at 298.15 K (vibrations below 60 cm^-1 counted as 60): 569.6 J/(mol K)
Rotational constants (GHz): 0.848, 0.088, 0.087

## C(=C/[C@@H]1CNCN[C@@H]2CCCS[C@@H]12)/[C@@H]1CC[C@H]2CCCN[C@H]21, C18H31N3S

53
C(=C/[C@@H]1CNCN[C@@H]2CCCS[C@@H]12)/[C@@H]1CC[C@H]2CCCN[C@H]21 C18H31N3S
H -1.9046 -3.1618 2.3833
C 0.0079 -0.3497 2.6555
H -0.9037 3.0070 -1.7735
H 2.5758 0.6107 0.7160
C 3.0707 2.6942 0.6322
H 1.5135 2.4643 2.1145
S 0.4751 3.4309 0.1790
C 0.1119 -2.6885 1.8680
C 2.8417 1.3524 -0.0469
C -1.3838 -2.6727 1.5585
H -0.8374 -0.5613 -2.6700
H 3.7634 0.9993 -0.5082
C -0.5013 1.4126 -3.0530
N -0.1972 0.0066 -3.2096
H 2.0666 1.9609 -1.9587
H -3.0066 -1.2770 1.5094
C 1.7598 1.3132 -1.1314
H 0.5988 -0.0281 1.7840
C -1.6610 -0.9070 -0.0870
H -1.7502 0.6096 2.2289
H -0.5936 -0.7650 -0.2570
C -2.4546 0.2760 -0.5393
H 0.0939 1.0873 0.1800
H -2.9261 2.0893 -1.3706
H -3.5197 0.1598 -0.3455
H 1.9784 4.1422 1.8269
H -0.0779 -2.0709 3.9260
H 1.5173 -1.7680 3.2308
H -1.7207 -2.3427 -1.7600
C -0.7644 1.9308 -1.6246
H 0.2219 0.3504 3.4636
N 1.7485 -0.0607 -1.6264
H -1.3916 1.6503 -3.6390
H -0.8110 -3.8612 -0.1665
C 1.8223 3.1769 1.3466
H -3.2081 -2.1856 -0.8487
H 0.3217 1.9774 -3.4968
H 0.6724 -2.3690 0.9811
C 0.3931 1.7854 -0.6014
H 3.3716 3.4420 -0.1045
H 3.8876 2.5947 1.3511
H 1.7904 0.2205 -3.6598
N -1.4284 -0.3306 2.4205
C -2.1019 1.4239 -1.1349
C -2.1205 -2.2130 -0.7542
C -1.6970 -3.3456 0.2061
C 1.1849 -0.3274 -2.9347
C -1.9163 -1.2409 1.4008
C 0.4467 -1.7554 3.0216
H 0.4257 -3.7131 2.0765
H 1.3184 -1.3908 -3.1300
H -2.4833 -4.0931 0.2957
H 1.3807 -0.6894 -0.9243

Harmonic vibrations (cm^-1): 15, 36, 53, 61, 81, 83, 113, 123, 160, 178, 202, 226, 237, 283, 301, 313, 323, 334, 339, 352, 376, 390, 394, 421, 424, 455, 492, 507, 533, 536, 585, 607, 622, 661, 666, 705, 709, 736, 754, 778, 800, 806, 811, 837, 855, 881, 888, 897, 906, 921, 936, 945, 956, 964, 978, 1002, 1009, 1016, 1020, 1037, 1039, 1069, 1075, 1077, 1094, 1096, 1108, 1113, 1131, 1139, 1145, 1164, 1168, 1185, 1192, 1192, 1199, 1220, 1225, 1226, 1240, 1256, 1270, 1272, 1279, 1305, 1309, 1312, 1316, 1321, 1325, 1328, 1334, 1337, 1349, 1361, 1365, 1376, 1377, 1383, 1384, 1388, 1395, 1396, 1404, 1421, 1426, 1447, 1469, 1476, 1484, 1485, 1489, 1492, 1494, 1495, 1497, 1503, 1509, 1514, 1517, 1698, 2944, 2996, 2999, 2999, 3002, 3028, 3028, 3034, 3037, 3037, 3039, 3040, 3050, 3054, 3069, 3072, 3074, 3076, 3078, 3086, 3089, 3091, 3094, 3100, 3101, 3103, 3107, 3142, 3522, 3528, 3537
Zero-point energy: 302.3 kcal/mol
Entropy at 298.15 K (vibrations below 60 cm^-1 counted as 60): 607.7 J/(mol K)
Rotational constants (GHz): 0.348, 0.228, 0.189